# Deprotonation enthalpies, calculated (isolated molecules, 298.15 K, machine-learned potential, ±2 kJ/mol)

## CP(C)C=CC(O)C(C)(C)C

ion formed	atom	deprotonation enthalpy (kJ/mol)
CP(C)C=CC([O-])C(C)(C)C	O	1517

## CC(=O)OCC(=O)CN(C)C

ion formed	atom	deprotonation enthalpy (kJ/mol)
CC(=O)O[CH-]C(=O)CN(C)C	C	1493
CC(=O)OCC(=O)[CH-]N(C)C	C	1505
[CH2-]C(=O)OCC(=O)CN(C)C	C	1522

## C#Cc1ccc(Cc2ccccc2)o1

ion formed	atom	deprotonation enthalpy (kJ/mol)
[C-]#Cc1ccc(Cc2ccccc2)o1	C	1541

## C#CCC#CC[N+](=O)[O-]

ion formed	atom	deprotonation enthalpy (kJ/mol)
C#CCC#C[CH-][N+](=O)[O-]	C	1420
[C-]#CCC#CC[N+](=O)[O-]	C	1551

## COc1ccc(CC(=O)OCOC(F)(F)F)cc1

ion formed	atom	deprotonation enthalpy (kJ/mol)
COc1ccc([CH-]C(=O)OCOC(F)(F)F)cc1	C	1440

## CCC(O)c1cn[nH]n1

ion formed	atom	deprotonation enthalpy (kJ/mol)
CCC(O)c1cn[n-]n1	N	1414
CCC([O-])c1cn[nH]n1	O	1533

## CC(=O)C1CC(C#N)CCC1=O

ion formed	atom	deprotonation enthalpy (kJ/mol)
CC(=O)[C-]1CC(C#N)CCC1=O	C	1389
[CH2-]C(=O)C1CC(C#N)CCC1=O	C	1457
CC(=O)C1CC(C#N)C[CH-]C1=O	C	1459
CC(=O)C1C[C-](C#N)CCC1=O	C	1511

## CSc1ccnc(O)n1

ion formed	atom	deprotonation enthalpy (kJ/mol)
CSc1ccnc([O-])n1	O	1421

## CS(=O)(=O)CCCCCCN

ion formed	atom	deprotonation enthalpy (kJ/mol)
[CH2-]S(=O)(=O)CCCCCCN	C	1528
CS(=O)(=O)[CH-]CCCCCN	C	1531
CS(=O)(=O)CCCCCC[NH-]	N	1580

## Nc1ncccc1Br

ion formed	atom	deprotonation enthalpy (kJ/mol)
[NH-]c1ncccc1Br	N	1494

## CCc1cccc(NC(=O)CCl)c1

ion formed	atom	deprotonation enthalpy (kJ/mol)
CCc1cccc([N-]C(=O)CCl)c1	N	1440
CCc1cccc(NC(=O)[CH-]Cl)c1	C	1502